## Reaction enthalpies from bond strengths (computed, isolated molecules, 298.15 K, bond dissociation enthalpies in kJ/mol, ±2 kJ/mol)

C=C(C)C1CCC(=O)N1 + Cl → C=C(C)Cl + O=C1CCCN1: ΔH 37.8 kJ/mol
  broken: C-C in C=C(C)C1CCC(=O)N1 389.0, Cl-H in Cl 431.1
  formed: C-Cl in C=C(C)Cl 393.3, C-H in O=C1CCCN1 389.0

CN(C)CNC(=O)OC[N+](=O)[O-] + C → CN(C)C + CNC(=O)OC[N+](=O)[O-]: ΔH 36.2 kJ/mol
  broken: N-C in CN(C)CNC(=O)OC[N+](=O)[O-] 325.8, C-H in C 438.0
  formed: N-C in CN(C)C 329.9, C-H in CNC(=O)OC[N+](=O)[O-] 397.7

CS(=O)(=O)CC(O)Br + ClCl → O=S(=O)(CCl)CC(O)Br + Cl: ΔH -83.0 kJ/mol
  broken: C-H in CS(=O)(=O)CC(O)Br 435.4, Cl-Cl in ClCl 242.0
  formed: C-Cl in O=S(=O)(CCl)CC(O)Br 329.3, H-Cl in Cl 431.1